Calculated electron affinities of radicals (gas phase, 298.15 K, ±0.6 kcal/mol):

| radical | anion | electron affinity (kcal/mol) |
| --- | --- | --- |
| O=C([CH]CO)Cc1ccc(Cl)cc1 | O=C([CH-]CO)Cc1ccc(Cl)cc1 | 57.3 |
| [O]CCC(=O)Cc1ccc(Cl)cc1 | O=C(CC[O-])Cc1ccc(Cl)cc1 | 63.4 |
| O=C([CH]c1ccc(Cl)cc1)CCO | O=C([CH-]c1ccc(Cl)cc1)CCO | 60.5 |
| [NH]CC1CCN(F)C(=O)C1 | [NH-]CC1CCN(F)C(=O)C1 | 31.5 |
| NCC1[CH]C(=O)N(F)CC1 | NCC1[CH-]C(=O)N(F)CC1 | 47.1 |